Vibrations (calculated, isolated molecules, harmonic)

C[S@@](=O)/C=C(\O)CC#N, C5H7NO2S

Harmonic vibrations (cm^-1): 43, 76, 108, 132, 225, 274, 304, 334, 353, 368, 411, 513, 565, 608, 698, 725, 804, 886, 935, 953, 956, 977, 987, 1045, 1165, 1230, 1301, 1335, 1396, 1453, 1463, 1466, 1488, 1690, 2307, 3045, 3065, 3108, 3155, 3161, 3216, 3249
Zero-point energy: 308.5 kJ/mol
Entropy at 298.15 K (vibrations below 60 cm^-1 counted as 60): 409.7 J/(mol K)
Rotational constants (GHz): 2.584, 0.822, 0.686

C[S@@](=O)/C=C(/O)C[C@@H]1CO1, C6H10O3S

Harmonic vibrations (cm^-1): 24, 55, 121, 131, 202, 229, 244, 294, 306, 378, 386, 402, 469, 533, 659, 686, 695, 753, 788, 804, 846, 900, 938, 953, 973, 994, 1066, 1104, 1109, 1166, 1177, 1196, 1262, 1299, 1312, 1330, 1378, 1422, 1449, 1454, 1468, 1478, 1537, 1714, 3032, 3044, 3118, 3125, 3153, 3154, 3158, 3171, 3224, 3600
Zero-point energy: 415.5 kJ/mol
Entropy at 298.15 K (vibrations below 60 cm^-1 counted as 60): 427.9 J/(mol K)
Rotational constants (GHz): 2.481, 0.635, 0.567

C[S@@](=O)/C=C(/O)C[C@H]1CO1, C6H10O3S

Harmonic vibrations (cm^-1): 28, 58, 116, 127, 176, 227, 230, 269, 352, 375, 391, 421, 434, 498, 669, 675, 705, 762, 812, 821, 854, 912, 935, 955, 981, 993, 1066, 1102, 1104, 1168, 1176, 1197, 1253, 1297, 1306, 1333, 1366, 1416, 1450, 1455, 1473, 1477, 1537, 1712, 3041, 3043, 3114, 3128, 3150, 3152, 3158, 3173, 3229, 3618
Zero-point energy: 415.5 kJ/mol
Entropy at 298.15 K (vibrations below 60 cm^-1 counted as 60): 430.4 J/(mol K)
Rotational constants (GHz): 2.451, 0.609, 0.555